Conformers (calculated, gas phase, atoms numbered as in the SMILES, hydrogens last, ±0.4 kJ/mol)

C[C@@]1(S(=O)(=O)c2cnccn2)CCCS1:

| conformer | shape | ΔE (kJ/mol) |
| --- | --- | --- |
| 1 | C1-C2-S3-O4 36°; C2-S3-C6-C7 -117° | 0.00 |
| 2 | C1-C2-S3-O4 79°; C2-S3-C6-C7 115° | 0.38 |
| 3 | C1-C2-S3-O4 176°; C2-S3-C6-C7 -116° | 1.15 |
| 4 | C1-C2-S3-O4 -68°; C2-S3-C6-C7 99° | 4.24 |
| 5 | C1-C2-S3-O4 167°; C2-S3-C6-C7 -115° | 4.26 |

Cc1cccc(/N=C/C2CCSSCC2)c1C#N:

| conformer | shape | ΔE (kJ/mol) |
| --- | --- | --- |
| 1 | C5-C6-N7-C8 123°; N7-C8-C9-C10 -120° | 0.00 |
| 2 | C5-C6-N7-C8 -123°; N7-C8-C9-C10 129° | 2.39 |
| 3 | C5-C6-N7-C8 122°; N7-C8-C9-C10 36° | 4.23 |
| 4 | C5-C6-N7-C8 53°; N7-C8-C9-C10 -153° | 4.69 |
| 5 | C5-C6-N7-C8 75°; N7-C8-C9-C10 -111° | 5.54 |

NC(=O)[C@@H]1CC[C@H]2C[C@H]21:

| conformer | shape | ΔE (kJ/mol) |
| --- | --- | --- |
| 1 | H10-N1-C2-O3 -6°; N1-C2-C4-C5 86° | 0.00 |
| 2 | H10-N1-C2-O3 7°; N1-C2-C4-C5 -165° | 0.72 |
| 3 | H10-N1-C2-O3 -178°; N1-C2-C4-C5 -102° | 1.90 |
| 4 | H10-N1-C2-O3 172°; N1-C2-C4-C5 -147° | 15.90 |
| 5 | H10-N1-C2-O3 3°; N1-C2-C4-C5 -102° | 16.00 |

C#C[C@@H]1COC[C@H]2[C@@H]1CCCCC[C@@H]2N:

| conformer | shape | ΔE (kJ/mol) |
| --- | --- | --- |
| 1 | C13-C14-N15-H35 161°; C2 on C3 axial; C14 on C7 axial; C9 on C8 equatorial | 0.00 |
| 2 | C13-C14-N15-H35 59°; C2 on C3 equatorial; C14 on C7 equatorial; C9 on C8 axial | 0.11 |
| 3 | C13-C14-N15-H35 -64°; C2 on C3 equatorial; C14 on C7 equatorial; C9 on C8 axial | 3.08 |
| 4 | C13-C14-N15-H35 -76°; C2 on C3 axial; C14 on C7 axial; C9 on C8 equatorial | 4.31 |
| 5 | C13-C14-N15-H35 171°; C2 on C3 axial; C14 on C7 axial; C9 on C8 equatorial | 8.94 |

COCC(=O)O/N=C\Br:

| conformer | shape | ΔE (kJ/mol) |
| --- | --- | --- |
| 1 | C1-O2-C3-C4 75°; O2-C3-C4-O5 -2°; C3-C4-O6-N7 179°; C4-O6-N7-C8 179° | 0.00 |
| 2 | C1-O2-C3-C4 76°; O2-C3-C4-O5 -2°; C3-C4-O6-N7 0°; C4-O6-N7-C8 -179° | 1.98 |
| 3 | C1-O2-C3-C4 74°; O2-C3-C4-O5 -167°; C3-C4-O6-N7 178°; C4-O6-N7-C8 175° | 3.12 |
| 4 | C1-O2-C3-C4 180°; O2-C3-C4-O5 0°; C3-C4-O6-N7 180°; C4-O6-N7-C8 180° | 6.62 |
| 5 | C1-O2-C3-C4 -179°; O2-C3-C4-O5 -163°; C3-C4-O6-N7 178°; C4-O6-N7-C8 180° | 7.86 |

F/C=C/OCCc1ccccc1:

| conformer | shape | ΔE (kJ/mol) |
| --- | --- | --- |
| 1 | C2-C3-O4-C5 0°; C3-O4-C5-C6 -180°; O4-C5-C6-C7 -180°; C5-C6-C7-C8 89° | 0.00 |
| 2 | C2-C3-O4-C5 0°; C3-O4-C5-C6 -178°; O4-C5-C6-C7 66°; C5-C6-C7-C8 93° | 1.89 |
| 3 | C2-C3-O4-C5 2°; C3-O4-C5-C6 80°; O4-C5-C6-C7 178°; C5-C6-C7-C8 94° | 5.88 |
| 4 | C2-C3-O4-C5 144°; C3-O4-C5-C6 -73°; O4-C5-C6-C7 -179°; C5-C6-C7-C8 89° | 6.31 |
| 5 | C2-C3-O4-C5 -180°; C3-O4-C5-C6 -180°; O4-C5-C6-C7 -180°; C5-C6-C7-C8 89° | 8.00 |